**Isomers (calculated, gas phase, 298.15 K)**

C6H10N2O3 (±0.2 kcal/mol):

isomer: relative enthalpy (kcal/mol)
NC/C=C\C(=O)OCC(N)=O: 1.6
NC/C=C/C(=O)OCC(N)=O: 0.0

C11H12O3 (±0.6 kcal/mol):

C=CO[C@@H](/C=C/[C@@H]1CO1)c1ccco1: 79.6
C=C[C@@H](O/C=C\c1ccco1)[C@H]1CO1: 75.9
C=C[C@@H](O/C=C/c1ccco1)C(C)=O: 46.8
COc1ccc(/C=C/OCC=O)cc1: 37.9
COc1ccc(CO/C=C/C=O)cc1: 32.3
C=C(C)CC(=O)C(=O)Cc1ccco1: 29.9
CC(=O)/C=C/OCOc1ccccc1: 23.4
CC(=O)O/C=C\OCc1ccccc1: 17.2
COc1ccc(CC(=O)C(C)=O)cc1: 11.6
COC(=O)/C=C/c1ccc(OC)cc1: 11.0
O=C(O)C/C=C\OCc1ccccc1: 6.4
Cc1ccc(CO/C=C/C(=O)O)cc1: 0.0

C6H5NO (±0.4 kcal/mol):

CC#Cc1ccno1: 33.8
N#CCCC#CC=O: 18.3
N#CC1C=COC=C1: 0.0

C11H16 (±0.2 kcal/mol):

C=C(C)/C=C\[C@@H]1C[C@@H]1C(=C)C: 4.0
C=C(C)/C=C\[C@@H]1C[C@H]1C(=C)C: 3.8
C=C(C)/C=C/[C@@H]1C[C@H]1C(=C)C: 1.3
C=C(C)/C=C/[C@@H]1C[C@@H]1C(=C)C: 0.0

C11H19N (±0.2 kcal/mol):

C1CC[C@@H]2[C@@H](C1)[C@H]1CCNC[C@H]21: 27.3
C1CC[C@@H]2[C@@H](C1)[C@@H]1CCNC[C@H]21: 3.0
C1CC[C@@H]2[C@@H](C1)[C@H]1CCNC[C@@H]21: 2.3
C1CC[C@@H]2[C@H](C1)[C@@H]1CCNC[C@@H]21: 0.0

C7H13N3O6S (±0.3 kcal/mol):

CC(=O)N[C@@]1(N)[C@@H](C(=O)O)OC[C@H]1S(N)(=O)=O: 2.3
CC(=O)N[C@]1(N)[C@@H](C(=O)O)OC[C@@H]1S(N)(=O)=O: 0.2
CC(=O)N[C@@]1(N)[C@@H](C(=O)O)OC[C@@H]1S(N)(=O)=O: 0.0

C5H8N2O2S (±0.5 kcal/mol):

C[S@@](=O)C/C(CC#N)=N\O: 69.7
CS(=O)(=O)N1C=CNC=C1: 44.9
CS[C@@H](N)C(=O)OCC#N: 24.0
C=CCNC(=S)NC(=O)O: 0.0

C10H18ClN5O4 (±0.3 kcal/mol):

NC(=O)CN(C[N+](=O)[O-])[C@@H]1CCC[C@H](/C=N/O)[C@H](Cl)N1: 4.8
NC(=O)CN(C[N+](=O)[O-])[C@@H]1CCC[C@@H](/C=N\O)[C@H](Cl)N1: 4.3
NC(=O)CN(C[N+](=O)[O-])[C@@H]1CCC[C@@H](/C=N/O)[C@H](Cl)N1: 3.9
NC(=O)CN(C[N+](=O)[O-])[C@@H]1CCC[C@H](/C=N/O)[C@@H](Cl)N1: 0.0